## Enthalpies of homolysis (calculated, gas phase, 298.15 K, ±0.4 kcal/mol)

### N=C=NCc1ccncc1

bond,radicals formed,enthalpy of homolysis (kcal/mol)
C-N,[N]=C=N + [CH2]c1ccncc1,62.1
C-H,N=C=N[CH]c1ccncc1 + [H],80.8
N-H,[N]=C=NCc1ccncc1 + [H],89.2
C-C,[CH2]N=C=N + [c]1ccncc1,94.5
C-H,N=C=NCc1c[c]ncc1 + [H],107.3
C-H,N=C=NCc1[c]cncc1 + [H],113.3

### C#CCN=C=O

bond,radicals formed,enthalpy of homolysis (kcal/mol)
C-N,C#C[CH2] + [N]=C=O,75.8
C-H,C#C[CH]N=C=O + [H],81.9
C-C,[C]#C + [CH2]N=C=O,114.3
C-H,[C]#CCN=C=O + [H],133.9

### C=C(C)CN=C=O

bond,radicals formed,enthalpy of homolysis (kcal/mol)
C-N,[CH2]C(=C)C + [N]=C=O,78.1
C-H,C=C(C)[CH]N=C=O + [H],81.5
C-H,[CH2]C(=C)CN=C=O + [H],89.2
C-C,C=[C]C + [CH2]N=C=O,92.2
C-C,C=[C]CN=C=O + [CH3],101.6
C-H,[CH]=C(C)CN=C=O + [H],112.3

### CC(=O)CCN=C=O

bond,radicals formed,enthalpy of homolysis (kcal/mol)
C-C,[CH2]C(C)=O + [CH2]N=C=O,79.0
C-C,C[C]=O + [CH2]CN=C=O,85.2
C-C,[CH3] + O=[C]CCN=C=O,85.9
C-N,[CH2]CC(C)=O + [N]=C=O,92.3
C-H,CC(=O)C[CH]N=C=O + [H],94.1
C-H,CC(=O)[CH]CN=C=O + [H],94.5
C-H,[CH2]C(=O)CCN=C=O + [H],96.4